**Enthalpies of isomers, computed (gas phase, 298.15 K)**

C10H14O (±0.2 kcal/mol):

isomer,enthalpy above the lowest of these (kcal/mol)
C=CC/C=C/C(=O)CCC=C,0.0
C=CC/C=C\C(=O)CCC=C,1.7

C12H17N3O2 (±0.7 kcal/mol):

isomer,enthalpy above the lowest of these (kcal/mol)
CC(=O)Nc1cccc(NC(=O)CN(C)C)c1,0.0
CC(=O)Nc1c[nH]c2c1CC[C@@H](/C=N/O)CC2,39.8
CC(=O)C#CN1[C@@H](C=O)N[C@H]2NCCC[C@]21C,71.0

C3H8ClNO (±0.3 kcal/mol):

isomer,enthalpy above the lowest of these (kcal/mol)
N[C@@H](CO)CCl,0.0
CO[C@@H](Cl)CN,7.4

C12H14FN (±0.2 kcal/mol):

isomer,enthalpy above the lowest of these (kcal/mol)
C=C[C@@H](N/C=C\F)c1ccc(C)cc1,0.0
C=C[C@@H](N/C=C/F)c1ccc(C)cc1,2.2

C12H16S (±0.2 kcal/mol):

isomer,enthalpy above the lowest of these (kcal/mol)
CC[C@@H]1C=CCC[C@H]1c1cccs1,0.0
CC[C@@H]1C=CCC[C@@H]1c1cccs1,1.3

C15H15F3 (±0.3 kcal/mol):

isomer,enthalpy above the lowest of these (kcal/mol)
C=C(/C=C/C1CCC1)c1ccc(C(F)(F)F)cc1,0.0
C=C(/C=C\C1CCC1)c1ccc(C(F)(F)F)cc1,2.1

C5H7F3OS2 (±0.5 kcal/mol):

isomer,enthalpy above the lowest of these (kcal/mol)
CSCOC(=S)CC(F)(F)F,0.0
C=CCSSCOC(F)(F)F,3.7

C6H11NO2S (±0.2 kcal/mol):

isomer,enthalpy above the lowest of these (kcal/mol)
CC#C[C@@](N)(O)C[S@@](C)=O,0.0
CC#C[C@@](N)(O)C[S@](C)=O,1.3